Calculated reaction energies (isolated molecules, 298.15 K, from a machine-learned potential, ±0.5 kcal/mol)

{"reaction": "OC1CCNN1 + chlorine (ClCl) -> OC1(Cl)CCNN1 + hydrogen chloride (Cl)", "type": "chlorination of a saturated carbon", "heat_of_reaction_kcal_per_mol": -32.4, "gibbs_energy_of_reaction_kcal_per_mol": -31.5}
{"reaction": "OC1CCNN1 -> C1=CNNC1 + water (O)", "type": "loss of water", "heat_of_reaction_kcal_per_mol": 14.6, "gibbs_energy_of_reaction_kcal_per_mol": 3.5}
{"reaction": "OC1CNCSC1 + chlorine (ClCl) -> OC1(Cl)CNCSC1 + hydrogen chloride (Cl)", "type": "chlorination of a saturated carbon", "heat_of_reaction_kcal_per_mol": -33.6, "gibbs_energy_of_reaction_kcal_per_mol": -33.2}
{"reaction": "OC1CNCSC1 -> O=C1CNCSC1 + hydrogen ([H][H])", "type": "loss of hydrogen from the alcohol", "heat_of_reaction_kcal_per_mol": 21.1, "gibbs_energy_of_reaction_kcal_per_mol": 11.2}
{"reaction": "OC1COCSC1 -> C1=COCSC1 + water (O)", "type": "loss of water", "heat_of_reaction_kcal_per_mol": 8.9, "gibbs_energy_of_reaction_kcal_per_mol": -2.7}
{"reaction": "OC1COCSC1 + chlorine (ClCl) -> OC1(Cl)COCSC1 + hydrogen chloride (Cl)", "type": "chlorination of a saturated carbon", "heat_of_reaction_kcal_per_mol": -32.4, "gibbs_energy_of_reaction_kcal_per_mol": -31.7}
{"reaction": "OC1CSC1Cl -> O=C1CSC1Cl + hydrogen ([H][H])", "type": "loss of hydrogen from the alcohol", "heat_of_reaction_kcal_per_mol": 18.8, "gibbs_energy_of_reaction_kcal_per_mol": 9.3}
{"reaction": "OC1CSC1Cl -> ClC1=CCS1 + water (O)", "type": "loss of water", "heat_of_reaction_kcal_per_mol": 14.7, "gibbs_energy_of_reaction_kcal_per_mol": 3.1}
{"reaction": "OC1NCCCS1 + chlorine (ClCl) -> OC1(Cl)NCCCS1 + hydrogen chloride (Cl)", "type": "chlorination of a saturated carbon", "heat_of_reaction_kcal_per_mol": -32.3, "gibbs_energy_of_reaction_kcal_per_mol": -31.3}
{"reaction": "OC1NCCCS1 + chlorine (ClCl) -> OC1NC(Cl)CCS1 + hydrogen chloride (Cl)", "type": "chlorination of a saturated carbon", "heat_of_reaction_kcal_per_mol": -31.3, "gibbs_energy_of_reaction_kcal_per_mol": -30.8}
{"reaction": "OC1NCCO1 -> O=C1NCCO1 + hydrogen ([H][H])", "type": "loss of hydrogen from the alcohol", "heat_of_reaction_kcal_per_mol": -4.0, "gibbs_energy_of_reaction_kcal_per_mol": -12.4}
{"reaction": "OC1NCCO1 + chlorine (ClCl) -> OC1(Cl)NCCO1 + hydrogen chloride (Cl)", "type": "chlorination of a saturated carbon", "heat_of_reaction_kcal_per_mol": -34.4, "gibbs_energy_of_reaction_kcal_per_mol": -34.0}
{"reaction": "OCC(F)c1ncsn1 -> C=C(F)c1ncsn1 + water (O)", "type": "loss of water", "heat_of_reaction_kcal_per_mol": 6.7, "gibbs_energy_of_reaction_kcal_per_mol": -4.1}
{"reaction": "OCC(F)c1ncsn1 + chlorine (ClCl) -> OCC(F)(Cl)c1ncsn1 + hydrogen chloride (Cl)", "type": "chlorination of a saturated carbon", "heat_of_reaction_kcal_per_mol": -29.1, "gibbs_energy_of_reaction_kcal_per_mol": -28.1}
{"reaction": "OCC1CC(B(O)O)C1 + hydrogen ([H][H]) -> CC(CO)CCB(O)O", "type": "opening of the four-membered ring with hydrogen", "heat_of_reaction_kcal_per_mol": -36.2, "gibbs_energy_of_reaction_kcal_per_mol": -28.6}
{"reaction": "OCC1CC(B(O)O)C1 + chlorine (ClCl) -> OB(O)C1CC(C(O)Cl)C1 + hydrogen chloride (Cl)", "type": "chlorination of a saturated carbon", "heat_of_reaction_kcal_per_mol": -31.2, "gibbs_energy_of_reaction_kcal_per_mol": -31.7}